Distorted molecules, computed positions (Å) and forces (eV/Å, ±0.009). Atoms in the order of the SMILES, hydrogens last

CC(=O)Cc1cc([Si](C)(C)C)no1

Energy above the relaxed shape: 2.41 eV

atom,x (Å),y (Å),z (Å),Fx (eV/Å),Fy (eV/Å),Fz (eV/Å)
C1,-0.92,2.19,3.33,-3.36,1.06,-1.51
C2,-1.94,0.97,3.36,3.23,3.15,-2.66
O3,-2.05,0.30,4.30,-0.84,-2.12,3.27
C4,-2.58,0.63,2.08,0.93,2.80,-3.84
C5,-1.56,0.59,0.83,-0.36,-7.12,4.64
C6,-0.75,-0.62,0.44,-2.84,10.89,-1.36
C7,-0.13,0.01,-0.62,3.10,-1.26,-2.13
Si8,1.17,-0.87,-1.78,0.67,1.96,1.42
C9,2.47,-1.63,-0.68,1.04,1.59,-0.17
C10,1.95,0.45,-2.81,0.74,-1.17,-2.36
C11,0.33,-2.11,-2.75,-0.24,-2.00,-1.82
N12,-0.32,1.30,-0.79,0.01,-0.73,-0.47
O13,-1.29,1.61,0.18,0.16,2.89,-1.04
H14,-0.20,2.13,2.49,-0.19,-0.14,0.93
H15,-1.61,3.11,3.06,1.42,-1.58,0.49
H16,-0.58,2.33,4.33,0.79,0.03,0.38
H17,-3.25,1.43,1.69,-0.01,-0.40,0.87
H18,-3.09,-0.25,2.18,-1.02,-1.93,-0.08
H19,-0.85,-1.51,0.76,-0.51,-6.19,2.15
H20,3.27,-2.09,-1.29,-0.38,-0.17,0.32
H21,2.97,-0.85,-0.06,-0.36,-0.34,-0.63
H22,2.05,-2.28,0.04,-0.37,-1.26,0.63
H23,1.16,0.98,-3.39,0.55,-0.32,0.03
H24,2.75,-0.02,-3.54,-1.75,0.74,1.03
H25,2.51,1.20,-2.31,0.34,0.75,0.95
H26,1.04,-2.66,-3.49,-1.04,0.78,1.37
H27,-0.42,-1.62,-3.40,0.09,-0.40,0.45
H28,-0.14,-2.85,-2.06,0.21,0.50,-0.85

CC(C)CN(C=O)CN

Energy above the relaxed shape: 7.12 eV

atom,x (Å),y (Å),z (Å),Fx (eV/Å),Fy (eV/Å),Fz (eV/Å)
C1,-0.62,1.26,-1.01,-2.01,3.70,-1.73
C2,-0.39,-0.15,-1.09,-15.15,-1.38,4.67
C3,-1.62,-0.86,-1.97,1.55,0.73,-1.95
C4,-0.66,-0.88,0.40,-0.02,2.77,-2.61
N5,0.27,-0.33,1.31,4.09,0.58,1.48
C6,0.14,0.70,2.16,-9.10,-1.76,-1.05
O7,0.82,1.12,3.00,4.26,1.72,2.14
C8,1.72,-0.66,1.14,-0.66,13.55,4.13
N9,2.58,0.41,0.37,1.16,-4.70,14.63
H10,-1.77,1.38,-0.82,2.30,0.38,0.68
H11,0.15,1.81,-0.41,-1.28,-0.27,-0.13
H12,-0.62,1.75,-2.06,0.51,-0.88,1.44
H13,0.40,-0.43,-1.37,11.89,-4.17,-4.50
H14,-1.65,-0.62,-3.12,0.30,-0.05,2.22
H15,-1.65,-1.93,-1.96,1.13,-0.92,0.07
H16,-2.63,-0.76,-1.62,-0.38,1.36,0.65
H17,-1.63,-0.59,0.76,-0.57,0.06,-0.18
H18,-0.63,-1.95,0.28,0.45,-0.42,0.26
H19,-1.09,0.96,2.29,2.41,-0.23,-0.87
H20,1.64,-1.30,0.61,-0.88,-14.41,-11.19
H21,2.05,-0.98,2.03,1.98,-0.14,3.10
H22,2.38,1.02,1.15,1.00,1.90,-1.39
H23,2.42,0.61,-0.46,-2.97,2.57,-9.87